Conformers, computed (gas phase, atoms numbered as in the SMILES, hydrogens last, ±0.4 kJ/mol)

CC#C[C@@H](C=O)CCc1ccccc1

| conformer | shape | energy above the lowest (kJ/mol) |
| --- | --- | --- |
| 1 | C3-C4-C5-O6 134°; C3-C4-C7-C8 62°; C4-C7-C8-C9 60°; C7-C8-C9-C10 -104° | 0.00 |
| 2 | C3-C4-C5-O6 123°; C3-C4-C7-C8 170°; C4-C7-C8-C9 -56°; C7-C8-C9-C10 -69° | 3.38 |
| 3 | C3-C4-C5-O6 142°; C3-C4-C7-C8 -56°; C4-C7-C8-C9 -179°; C7-C8-C9-C10 85° | 3.67 |
| 4 | C3-C4-C5-O6 -170°; C3-C4-C7-C8 -49°; C4-C7-C8-C9 -58°; C7-C8-C9-C10 109° | 3.92 |
| 5 | C3-C4-C5-O6 4°; C3-C4-C7-C8 62°; C4-C7-C8-C9 61°; C7-C8-C9-C10 79° | 5.41 |

CC#C[C@@H](C=O)CN

| conformer | shape | energy above the lowest (kJ/mol) |
| --- | --- | --- |
| 1 | C3-C4-C5-O6 124°; C3-C4-C7-N8 172°; C4-C7-N8-H16 77° | 0.00 |
| 2 | C3-C4-C5-O6 135°; C3-C4-C7-N8 -58°; C4-C7-N8-H16 -63° | 0.39 |
| 3 | C3-C4-C5-O6 126°; C3-C4-C7-N8 172°; C4-C7-N8-H16 -59° | 3.22 |
| 4 | C3-C4-C5-O6 133°; C3-C4-C7-N8 64°; C4-C7-N8-H16 177° | 3.53 |
| 5 | C3-C4-C5-O6 -159°; C3-C4-C7-N8 -62°; C4-C7-N8-H16 68° | 3.85 |

CC#C[C@@H](C=O)CNC(C)=O

| conformer | shape | energy above the lowest (kJ/mol) |
| --- | --- | --- |
| 1 | C3-C4-C5-O6 125°; C3-C4-C7-N8 175°; C4-C7-N8-C9 -81°; C7-N8-C9-C10 177° | 0.00 |
| 2 | C3-C4-C5-O6 125°; C3-C4-C7-N8 175°; C4-C7-N8-C9 -77°; C7-N8-C9-C10 174° | 0.20 |
| 3 | C3-C4-C5-O6 126°; C3-C4-C7-N8 -59°; C4-C7-N8-C9 104°; C7-N8-C9-C10 -175° | 3.62 |
| 4 | C3-C4-C5-O6 127°; C3-C4-C7-N8 59°; C4-C7-N8-C9 70°; C7-N8-C9-C10 -174° | 6.20 |
| 5 | C3-C4-C5-O6 128°; C3-C4-C7-N8 59°; C4-C7-N8-C9 71°; C7-N8-C9-C10 -174° | 6.24 |

CC#C[C@@H](C=O)COC(F)(F)F

| conformer | shape | energy above the lowest (kJ/mol) |
| --- | --- | --- |
| 1 | C3-C4-C5-O6 130°; C3-C4-C7-O8 66°; C4-C7-O8-C9 -174°; C7-O8-C9-F10 -178° | 0.00 |
| 2 | C3-C4-C5-O6 112°; C3-C4-C7-O8 167°; C4-C7-O8-C9 173°; C7-O8-C9-F10 -61° | 0.03 |
| 3 | C3-C4-C5-O6 158°; C3-C4-C7-O8 -59°; C4-C7-O8-C9 179°; C7-O8-C9-F10 58° | 2.03 |
| 4 | C3-C4-C5-O6 130°; C3-C4-C7-O8 61°; C4-C7-O8-C9 101°; C7-O8-C9-F10 64° | 2.30 |
| 5 | C3-C4-C5-O6 -117°; C3-C4-C7-O8 -177°; C4-C7-O8-C9 -102°; C7-O8-C9-F10 55° | 4.05 |

CC#C[C@@H](C=O)C[SiH3]

| conformer | shape | energy above the lowest (kJ/mol) |
| --- | --- | --- |
| 1 | C3-C4-C5-O6 132°; C3-C4-C7-Si8 59° | 0.00 |
| 2 | C3-C4-C5-O6 136°; C3-C4-C7-Si8 -49° | 1.06 |
| 3 | C3-C4-C5-O6 124°; C3-C4-C7-Si8 163° | 4.13 |
| 4 | C3-C4-C5-O6 5°; C3-C4-C7-Si8 58° | 6.25 |
| 5 | C3-C4-C5-O6 -3°; C3-C4-C7-Si8 -53° | 9.65 |

CC#C[C@@H](C=O)Cc1ccc(N)cc1

| conformer | shape | energy above the lowest (kJ/mol) |
| --- | --- | --- |
| 1 | C3-C4-C5-O6 133°; C3-C4-C7-C8 65°; C4-C7-C8-C9 87°; C10-C11-N12-H24 156° | 0.00 |
| 2 | C3-C4-C5-O6 152°; C3-C4-C7-C8 -55°; C4-C7-C8-C9 87°; C10-C11-N12-H24 -28° | 0.46 |
| 3 | C3-C4-C5-O6 152°; C3-C4-C7-C8 -55°; C4-C7-C8-C9 88°; C10-C11-N12-H24 27° | 0.47 |
| 4 | C3-C4-C5-O6 154°; C3-C4-C7-C8 -55°; C4-C7-C8-C9 -92°; C10-C11-N12-H24 155° | 0.51 |
| 5 | C3-C4-C5-O6 114°; C3-C4-C7-C8 164°; C4-C7-C8-C9 96°; C10-C11-N12-H24 -27° | 1.28 |